Tautomeric equilibria (computed, isolated molecules, 298.15 K, from a machine-learned potential, ±2 kJ/mol)

tautomer A: tautomer B, ΔH (A to B) (kJ/mol), ΔG (A to B) (kJ/mol), B at equilibrium (%)
C#CC=C(O)c1cccc(C)c1: C#CCC(=O)c1cccc(C)c1, -10.8, -11.7, >99
O=[N+]([O-])C1=NNC(=S)C1: O=[N+]([O-])c1cc(S)n[nH]1, -44.6, -45.1, >99
O=[N+]([O-])c1cc(=S)[nH][nH]1: O=[N+]([O-])c1cc(S)n[nH]1, -61.3, -63.7, >99
O=[N+]([O-])C1CC(=S)N=N1: O=[N+]([O-])c1cc(S)n[nH]1, -114.3, -114.4, >99
[O-][N+](O)=C1CC(=S)N=N1: O=[N+]([O-])c1cc(S)n[nH]1, -134.1, -136.1, >99
C=C(O)OC1CCC(C(C)C)CC1: CC(=O)OC1CCC(C(C)C)CC1, -110.1, -113.3, >99
N=C(O)c1cncc2cncnc12: NC(=O)c1cncc2cncnc12, -50.0, -51.4, >99
Cc1ccc(CC(C)OC(O)=CP(C)C)cc1: Cc1ccc(CC(C)OC(=O)CP(C)C)cc1, -94.7, -93.0, >99